**Isomers of C13H22N2O3 (calculated, gas phase, 298.15 K, ±1.2 kJ/mol)**

isomer: enthalpy above the lowest of these (kJ/mol)
CC(=O)N[C@H]1CCCC[C@@H]1C(=O)[C@@]1(C)CNCO1: 0.0
CC(=O)N[C@H]1CCCC[C@H]1C(=O)[C@]1(C)CNCO1: 1.8
CC(=O)N[C@H]1CCCC[C@@H]1C(=O)[C@]1(C)CNCO1: 5.1
CC(=O)N[C@H]1CCCC[C@H]1C(=O)[C@@]1(C)CNCO1: 12.9